Calculated conformers of CN(C)/C(=N/[C@H]1C[C@H]2C[C@H]21)c1cccc(Cc2ccccc2)c1 (isolated molecules, atoms numbered as in the SMILES, hydrogens last, ±0.4 kJ/mol)

conformer: shape, energy above the lowest (kJ/mol)
1: C1-N2-C4-N5 2°; C4-N5-C6-C7 105°; N2-C4-C11-C12 -55°; C14-C15-C16-C17 -127°; C15-C16-C17-C18 -117°, 0.0
2: C1-N2-C4-N5 -2°; C4-N5-C6-C7 150°; N2-C4-C11-C12 56°; C14-C15-C16-C17 128°; C15-C16-C17-C18 -59°, 0.9
3: C1-N2-C4-N5 -141°; C4-N5-C6-C7 150°; N2-C4-C11-C12 56°; C14-C15-C16-C17 125°; C15-C16-C17-C18 -55°, 1.0
4: C1-N2-C4-N5 -143°; C4-N5-C6-C7 147°; N2-C4-C11-C12 -125°; C14-C15-C16-C17 121°; C15-C16-C17-C18 -57°, 7.9
5: C1-N2-C4-N5 -143°; C4-N5-C6-C7 149°; N2-C4-C11-C12 -119°; C14-C15-C16-C17 -84°; C15-C16-C17-C18 -83°, 10.3